Computed electron affinities of radicals (isolated molecules, 298.15 K, machine-learned potential, ±2 kJ/mol):

| radical | anion | electron affinity (kJ/mol) |
| --- | --- | --- |
| CC(=O)OCC(C[NH])CCc1ccccc1 | CC(=O)OCC(C[NH-])CCc1ccccc1 | 109 |
| CC(C)C(C)(C)[CH]C(N)=O | CC(C)C(C)(C)[CH-]C(N)=O | 151 |
| CC(=O)NCOC(=O)[C](O)F | CC(=O)NCOC(=O)[C-](O)F | 178 |
| [CH2]C(=O)Nc1cscc1C(C)C | [CH2-]C(=O)Nc1cscc1C(C)C | 186 |
| [CH2]C(=O)NCCc1cccc(NC(C)=O)c1 | [CH2-]C(=O)NCCc1cccc(NC(C)=O)c1 | 192 |
| [CH2]C(=O)OCC(CN)CCc1ccccc1 | [CH2-]C(=O)OCC(CN)CCc1ccccc1 | 199 |
| [CH2]C(=O)NCOC(=O)C(O)F | [CH2-]C(=O)NCOC(=O)C(O)F | 210 |
| [CH2]C(=O)P(C)C | [CH2-]C(=O)P(C)C | 214 |
| [CH2]C(=O)Nc1cccc(CCNC(C)=O)c1 | [CH2-]C(=O)Nc1cccc(CCNC(C)=O)c1 | 231 |
| [CH2]S(=O)(=O)c1ccc(Cl)cc1 | [CH2-]S(=O)(=O)c1ccc(Cl)cc1 | 246 |
| [CH2]S(=O)(=O)C1(OC)CS1 | [CH2-]S(=O)(=O)C1(OC)CS1 | 248 |
| CC(=O)[N]c1cscc1C(C)C | CC(=O)[N-]c1cscc1C(C)C | 256 |
| [NH]c1cc([N+](=O)[O-])no1 | [NH-]c1cc([N+](=O)[O-])no1 | 281 |
| CC(C)C(C)(C)CC([NH])=O | CC(C)C(C)(C)CC([NH-])=O | 284 |
| CC(=O)[N]CCc1cccc(NC(C)=O)c1 | CC(=O)[N-]CCc1cccc(NC(C)=O)c1 | 304 |
| CC(=O)NCOC(=O)C([O])F | CC(=O)NCOC(=O)C([O-])F | 327 |
| CC(=O)[N]COC(=O)C(O)F | CC(=O)[N-]COC(=O)C(O)F | 331 |